Computed deprotonation enthalpy by substituent (isolated molecules, 298.15 K, from a machine-learned potential, ±2 kJ/mol):

substituent: molecule, product, deprotonation enthalpy (kJ/mol)
acetyl: CC(=O)CC(=O)CCO, CC(=O)CC(=O)[CH-]CO, 1459.1
phenoxy: O=C(CCO)COc1ccccc1, O=C([CH-]CO)COc1ccccc1, 1465.5
amino: NCC(=O)CCO, NCC(=O)[CH-]CO, 1483.6
hydroxy: O=C(CO)CCO, O=C([CH-]CO)CO, 1465.6
carboxy: O=C(O)CC(=O)CCO, O=C(O)CC(=O)[CH-]CO, 1395.0
nitro: O=C(CCO)C[N+](=O)[O-], O=C([CH-]CO)C[N+](=O)[O-], 1432.1
acetoxy: CC(=O)OCC(=O)CCO, CC(=O)OCC(=O)[CH-]CO, 1478.7
propargyl: C#CCCC(=O)CCO, C#CCCC(=O)[CH-]CO, 1478.0
methyl: CCC(=O)CCO, CCC(=O)[CH-]CO, 1500.1
methoxycarbonyl: COC(=O)CC(=O)CCO, COC(=O)CC(=O)[CH-]CO, 1479.9
methylthio: CSCC(=O)CCO, CSCC(=O)[CH-]CO, 1479.5
allyl: C=CCCC(=O)CCO, C=CCCC(=O)[CH-]CO, 1487.0
dimethylphosphino: CP(C)CC(=O)CCO, CP(C)CC(=O)[CH-]CO, 1478.8
acetamido: CC(=O)NCC(=O)CCO, CC(=O)NCC(=O)[CH-]CO, 1452.1
carboxymethyl: O=C(O)CCC(=O)CCO, O=C(O)CCC(=O)[CH-]CO, 1477.6
ethyl: CCCC(=O)CCO, CCCC(=O)[CH-]CO, 1495.3
dimethylphosphoryl: CP(C)(=O)CC(=O)CCO, CP(C)(=O)CC(=O)[CH-]CO, 1457.2
trifluoromethyl: O=C(CCO)CC(F)(F)F, O=C([CH-]CO)CC(F)(F)F, 1455.6
tert-butyl: CC(C)(C)CC(=O)CCO, CC(C)(C)CC(=O)[CH-]CO, 1487.8
vinyl: C=CCC(=O)CCO, C=CCC(=O)[CH-]CO, 1486.2
dimethylamino: CN(C)CC(=O)CCO, CN(C)CC(=O)[CH-]CO, 1488.5
methoxymethyl: COCCC(=O)CCO, COCCC(=O)[CH-]CO, 1491.3
aminomethyl: NCCC(=O)CCO, NCCC(=O)[CH-]CO, 1483.7
methylsulfinyl: CS(=O)CC(=O)CCO, CS(=O)CC(=O)[CH-]CO, 1445.4
bromo: O=C(CBr)CCO, O=C([CH-]CO)CBr, 1458.0
isopropyl: CC(C)CC(=O)CCO, CC(C)CC(=O)[CH-]CO, 1497.0
phenyl: O=C(CCO)Cc1ccccc1, O=C([CH-]CO)Cc1ccccc1, 1481.1
formyl: O=CCC(=O)CCO, O=CCC(=O)[CH-]CO, 1454.0
cyclopropyl: O=C(CCO)CC1CC1, O=C([CH-]CO)CC1CC1, 1492.2
dimethoxyphosphoryloxy: COP(=O)(OC)OCC(=O)CCO, COP(=O)(OC)OCC(=O)[CH-]CO, 1458.7
chloromethyl: O=C(CCO)CCCl, O=C([CH-]CO)CCCl, 1465.0
peroxycarboxy: O=C(CCO)CC(=O)OO, O=C([CH-]CO)CC(=O)OO, 1446.3
4-methoxyphenyl: COc1ccc(CC(=O)CCO)cc1, COc1ccc(CC(=O)[CH-]CO)cc1, 1484.1
chloro: O=C(CCl)CCO, O=C([CH-]CO)CCl, 1460.0
benzyl: O=C(CCO)CCc1ccccc1, O=C([CH-]CO)CCc1ccccc1, 1478.3
methylsulfonyl: CS(=O)(=O)CC(=O)CCO, CS(=O)(=O)CC(=O)[CH-]CO, 1430.0
ethynyl: C#CCC(=O)CCO, C#CCC(=O)[CH-]CO, 1476.9
H: CC(=O)CCO, CC(=O)[CH-]CO, 1501.9
difluoromethyl: O=C(CCO)CC(F)F, O=C([CH-]CO)CC(F)F, 1456.1
methoxy: COCC(=O)CCO, COCC(=O)[CH-]CO, 1486.4

carbamoyl: NC(=O)COC[N+](=O)[O-], NC(=O)[CH-]OC[N+](=O)[O-], 1516.0
cyano: N#CCOC[N+](=O)[O-], N#C[CH-]OC[N+](=O)[O-], 1498.6
methylsulfonyl: CS(=O)(=O)COC[N+](=O)[O-], CS(=O)(=O)[CH-]OC[N+](=O)[O-], 1476.0
methoxycarbonyl: COC(=O)COC[N+](=O)[O-], COC(=O)[CH-]OC[N+](=O)[O-], 1499.8
acetyl: CC(=O)COC[N+](=O)[O-], CC(=O)[CH-]OC[N+](=O)[O-], 1468.5
formyl: O=CCOC[N+](=O)[O-], O=C[CH-]OC[N+](=O)[O-], 1454.5
carboxy: O=C(O)COC[N+](=O)[O-], O=C(O)[CH-]OC[N+](=O)[O-], 1485.8